Calculated heats of reaction (isolated molecules, 298.15 K, from a machine-learned potential, ±0.8 kcal/mol)

reaction	reaction enthalpy (kcal/mol)	Gibbs energy of reaction (kcal/mol)	log10 K
CC(=O)OCS(=O)(=O)NCBr + Cl (hydrogen chloride) → CC(=O)OCS(=O)(=O)NCCl + Br (hydrogen bromide)	3.2	2.7	-2.0
CC(=O)OCS(=O)(=O)NCBr + C (methane) → CC (ethane) + O=COCS(=O)(=O)NCBr	14.1	13.6	-10.0
CC(=O)OCS(=O)(=O)NCBr + O (water) → CC(=O)O (acetic acid) + O=S(=O)(CO)NCBr	-0.4	-2.2	1.6
CC(=O)OCS(=O)(=O)NCBr + ClCl (chlorine) → O=C(CCl)OCS(=O)(=O)NCBr + Cl (hydrogen chloride)	-19.4	-18.3	13.4
CC(=O)OCS(=O)(=O)NCBr + ClCl (chlorine) → CC(=O)OC(Cl)S(=O)(=O)NCBr + Cl (hydrogen chloride)	-21.6	-20.9	15.3
CC(=O)OCS(=O)(=O)NCBr + N (ammonia) → CC(=O)OCS(=O)(=O)NCN + Br (hydrogen bromide)	1.0	1.8	-1.3
CC(=O)OCS(=O)(=O)NCC(=O)O + ClCl (chlorine) → CC(=O)OCS(=O)(=O)NC(Cl)C(=O)O + Cl (hydrogen chloride)	-25.7	-24.6	18.0
CC(=O)OCS(=O)(=O)NCC(=O)O + C (methane) → CC(=O)O (acetic acid) + CNS(=O)(=O)COC(C)=O	1.1	-1.6	1.1
CC(=O)OCS(=O)(=O)NCC(=O)O + CO (methanol) → COC(=O)CNS(=O)(=O)COC(C)=O + O (water)	-8.3	-6.2	4.5
CC(=O)OCS(=O)(=O)NCC(=O)O → CNS(=O)(=O)COC(C)=O + O=C=O (carbon dioxide)	-8.0	-18.6	13.7
CC(=O)OCS(=O)(=O)NCC(=O)O + CN (methylamine) → CNC(=O)CNS(=O)(=O)COC(C)=O + O (water)	-11.5	-9.7	7.1
CC(=O)OCS(=O)(=O)NCC(=O)O + ClCl (chlorine) → CC(=O)OC(Cl)S(=O)(=O)NCC(=O)O + Cl (hydrogen chloride)	-26.3	-25.6	18.8
CC(=O)OCS(=O)(=O)NCC(=O)O + O (water) → CC(=O)O (acetic acid) + O=C(O)CNS(=O)(=O)CO	0.8	-0.9	0.7
CC(=O)OCS(=O)(=O)NCC(F)(F)F + ClCl (chlorine) → CC(=O)OC(Cl)S(=O)(=O)NCC(F)(F)F + Cl (hydrogen chloride)	-25.6	-25.2	18.5
CC(=O)OCS(=O)(=O)NCC(F)(F)F + C (methane) → CC (ethane) + O=COCS(=O)(=O)NCC(F)(F)F	10.8	10.3	-7.5
CC(=O)OCS(=O)(=O)NCC(F)(F)F + O (water) → CC(=O)O (acetic acid) + O=S(=O)(CO)NCC(F)(F)F	-0.2	-2.2	1.6
CC(=O)OCS(=O)(=O)NCC(F)(F)F + ClCl (chlorine) → O=C(CCl)OCS(=O)(=O)NCC(F)(F)F + Cl (hydrogen chloride)	-23.2	-21.8	15.9
CC(=O)OCS(=O)(=O)NCC(N)=O + O (water) → CC(=O)OCS(=O)(=O)NCC(=O)O + N (ammonia)	3.3	3.1	-2.2
CC(=O)OCS(=O)(=O)NCC(N)=O + O (water) → CC(=O)O (acetic acid) + NC(=O)CNS(=O)(=O)CO	-1.6	-2.9	2.1
CC(=O)OCS(=O)(=O)NCC(N)=O + C (methane) → CCNS(=O)(=O)COC(C)=O + NC=O (formamide)	8.0	5.4	-4.0
CC(=O)OCS(=O)(=O)NCC(N)=O + C (methane) → CC(N)=O (acetamide) + CNS(=O)(=O)COC(C)=O	4.2	0.5	-0.3
CC(=O)OCS(=O)(=O)NCC(N)=O + ClCl (chlorine) → NC(=O)CNS(=O)(=O)COC(=O)CCl + Cl (hydrogen chloride)	-22.4	-21.3	15.6
CC(=O)OCS(=O)(=O)NCC1CC1 + C (methane) → CC1CC1 (methylcyclopropane) + CNS(=O)(=O)COC(C)=O	5.8	3.4	-2.5
CC(=O)OCS(=O)(=O)NCC1CC1 + ClCl (chlorine) → CC(=O)OCS(=O)(=O)NCC1CC1Cl + Cl (hydrogen chloride)	-26.0	-24.5	17.9
CC(=O)OCS(=O)(=O)NCC1CC1 + [H][H] (hydrogen) → CCCCNS(=O)(=O)COC(C)=O	-35.3	-27.4	20.1
CC(=O)OCS(=O)(=O)NCC1CC1 + [H][H] (hydrogen) → CC(=O)OCS(=O)(=O)NCC(C)C	-37.2	-29.1	21.3
CC(=O)OCS(=O)(=O)NCC1CC1 + O (water) → CC(=O)O (acetic acid) + O=S(=O)(CO)NCC1CC1	1.6	-0.5	0.4
CC(=O)OCS(=O)(=O)NCC1CC1 + ClCl (chlorine) → CC(=O)OCS(=O)(=O)NCC1(Cl)CC1 + Cl (hydrogen chloride)	-28.8	-27.5	20.2
CC(=O)OCS(=O)(=O)NCCN + O (water) → CC(=O)O (acetic acid) + NCCNS(=O)(=O)CO	-1.9	-2.5	1.8
CC(=O)OCS(=O)(=O)NCCN + ClCl (chlorine) → NCCNS(=O)(=O)COC(=O)CCl + Cl (hydrogen chloride)	-22.1	-21.0	15.4
CC(=O)OCS(=O)(=O)NCCN + C (methane) → CCNS(=O)(=O)COC(C)=O + CN (methylamine)	4.9	2.6	-1.9
CC(=O)OCS(=O)(=O)NCCN + ClCl (chlorine) → CC(=O)OCS(=O)(=O)NC(Cl)CN + Cl (hydrogen chloride)	-31.6	-30.6	22.4
CC(=O)OCS(=O)(=O)NCCc1ccccc1 + ClCl (chlorine) → CC(=O)OCS(=O)(=O)NC(Cl)Cc1ccccc1 + Cl (hydrogen chloride)	-32.1	-30.7	22.5
CC(=O)OCS(=O)(=O)NCCc1ccccc1 + ClCl (chlorine) → CC(=O)OCS(=O)(=O)NCCc1ccccc1Cl + Cl (hydrogen chloride)	-28.7	-27.7	20.3
CC(=O)OCS(=O)(=O)NCCc1ccccc1 + O (water) → CC(=O)O (acetic acid) + O=S(=O)(CO)NCCc1ccccc1	1.1	-0.8	0.6
CC(=O)OCS(=O)(=O)NCCc1ccccc1 + O[N+](=O)[O-] (nitric acid) → CC(=O)OCS(=O)(=O)NCCc1ccccc1[N+](=O)[O-] + O (water)	-26.7	-24.4	17.9
CC(=O)OCS(=O)(=O)NCCc1ccccc1 + O[N+](=O)[O-] (nitric acid) → CC(=O)OCS(=O)(=O)NCCc1ccc([N+](=O)[O-])cc1 + O (water)	-29.3	-27.8	20.4
CC(=O)OCS(=O)(=O)NCCc1ccccc1 + C (methane) → CCNS(=O)(=O)COC(C)=O + Cc1ccccc1 (toluene)	4.5	0.7	-0.5
CC(=O)OCS(=O)(=O)NCCc1ccccc1 + ClCl (chlorine) → CC(=O)OCS(=O)(=O)NCCc1ccc(Cl)cc1 + Cl (hydrogen chloride)	-28.0	-27.2	20.0
CC(=O)OCS(=O)(=O)NCCc1ccccc1 + ClCl (chlorine) → O=C(CCl)OCS(=O)(=O)NCCc1ccccc1 + Cl (hydrogen chloride)	-23.5	-21.9	16.1
CC(=O)OCS(=O)(=O)NCCl + O (water) → CC(=O)OCS(=O)(=O)NCO + Cl (hydrogen chloride)	-1.5	0.2	-0.2
CC(=O)OCS(=O)(=O)NCCl + C (methane) → CC (ethane) + O=COCS(=O)(=O)NCCl	12.2	11.5	-8.4
CC(=O)OCS(=O)(=O)NCCl + O (water) → CC(=O)O (acetic acid) + O=S(=O)(CO)NCCl	-1.8	-3.1	2.3
CC(=O)OCS(=O)(=O)NCCl + ClCl (chlorine) → O=C(CCl)OCS(=O)(=O)NCCl + Cl (hydrogen chloride)	-22.4	-21.1	15.5
CC(=O)OCS(=O)(=O)NCCl + ClCl (chlorine) → CC(=O)OC(Cl)S(=O)(=O)NCCl + Cl (hydrogen chloride)	-24.7	-23.5	17.2